Reaction thermochemistry, calculated (isolated molecules, 298.15 K, ±0.02 eV)

reaction                                     type                                reaction enthalpy (eV)  Gibbs energy of reaction (eV)
ON=CC1CNCOC1 + ClCl = ON=CC1(Cl)CNCOC1 + Cl  chlorination of a saturated carbon  -1.327                  -1.300
ON=CC1CNCOC1 + [H][H] = ONCC1CNCOC1          hydrogenation of the C=N bond       -0.582                  -0.181
ON=CC1COC1Cl + C = C=NO + CC1COC1Cl          exchange of groups with methane     0.233                   0.141
ON=CC1COC1Cl = ON=CC1=COC1 + Cl              loss of hydrogen chloride           0.676                   0.213